Bond strengths, computed (isolated molecules, 298.15 K, ±0.5 kcal/mol)

COC(=O)CCC(C)=O:

bond	radicals formed	bond dissociation enthalpy (kcal/mol)
C-C	[CH2]C(=O)OC + [CH2]C(C)=O	82.2
C-C	[CH2]CC(=O)OC + C[C]=O (acetyl radical)	85.3
C-C	COC(=O)CC[C]=O + [CH3] (methyl radical)	86.0
C-O	[CH3] (methyl radical) + CC(=O)CCC([O])=O	88.6
C-H	COC(=O)C[CH]C(C)=O + [H] (hydrogen atom)	93.8
C-C	CO[C]=O + [CH2]CC(C)=O	95.3
C-H	COC(=O)[CH]CC(C)=O + [H] (hydrogen atom)	95.8
C-H	[CH2]C(=O)CCC(=O)OC + [H] (hydrogen atom)	97.5
C-H	[CH2]OC(=O)CCC(C)=O + [H] (hydrogen atom)	99.6
C-O	C[O] (methoxy radical) + CC(=O)CC[C]=O	101.3

COC(=O)CCCl:

bond	radicals formed	bond dissociation enthalpy (kcal/mol)
C-Cl	[CH2]CC(=O)OC + [Cl] (chlorine atom)	84.3
C-C	[CH2]C(=O)OC + [CH2]Cl	84.6
C-O	[CH3] (methyl radical) + [O]C(=O)CCCl	89.0
C-C	CO[C]=O + [CH2]CCl	92.9
C-H	COC(=O)[CH]CCl + [H] (hydrogen atom)	95.2
C-H	COC(=O)C[CH]Cl + [H] (hydrogen atom)	98.1
C-H	[CH2]OC(=O)CCCl + [H] (hydrogen atom)	99.7
C-O	C[O] (methoxy radical) + O=[C]CCCl	100.8